**Reaction thermochemistry, calculated (isolated molecules, 298.15 K, ±0.5 to 1.3 kcal/mol)**

| reaction | type | ΔH (kcal/mol) | ΔG (kcal/mol) |
| --- | --- | --- | --- |
| C=CN(C(=O)Nc1cccnn1)c1nnn(C#N)n1 + ClCl -> C=CN(C(=O)Nc1nnccc1Cl)c1nnn(C#N)n1 + Cl | chlorination of the aromatic ring | -24.2 | -23.1 |
| COC(O)CC(C)(C)C + ClCl -> COC(O)CC(C)(C)CCl + Cl | chlorination of a saturated carbon | -30.5 | -29.6 |
| ClCC1CCCO1 + O -> OCC1CCCO1 + Cl | exchange of chlorine for hydroxyl | 4.6 | 5.3 |
| CC1(CO)OCCO1 + C -> CC1(C)OCCO1 + CO | exchange of groups with methane | 6.0 | 4.0 |
| CC(P(C)CS(C)(=O)=O)P(C)c1ccc(CN)c(S(=O)(=O)CCl)n1 + O[N+](=O)[O-] -> CC(P(C)CS(C)(=O)=O)P(C)c1cc([N+](=O)[O-])c(CN)c(S(=O)(=O)CCl)n1 + O | nitration of the aromatic ring with nitric acid | -21.5 | -18.9 |